## Computed proton affinity by substituent (isolated molecules, 298.15 K, from a machine-learned potential, ±0.6 kcal/mol)

substituent: molecule; product; proton affinity (kcal/mol)
- trifluoromethyl: CCc1cccc(NC(=O)CC(F)(F)F)c1; CCc1cccc(NC(=[OH+])CC(F)(F)F)c1; 206.5
- methoxycarbonyl: CCc1cccc(NC(=O)CC(=O)OC)c1; CCc1cccc(NC(=[OH+])CC(=O)OC)c1; 218.7
- carbamoyl: CCc1cccc(NC(=O)CC(N)=O)c1; CCc1cccc(NC(=[OH+])CC(N)=O)c1; 220.8
- vinyl: C=CCC(=O)Nc1cccc(CC)c1; C=CCC(=[OH+])Nc1cccc(CC)c1; 216.2
- methoxy: CCc1cccc(NC(=O)COC)c1; CCc1cccc(NC(=[OH+])COC)c1; 214.9